Torsional energies, computed (isolated molecules, the rest relaxed at each angle, atoms numbered as in the SMILES, hydrogens last, ±0.4 kJ/mol)

CO/C=C/O:

C1-O2-C3-C4 angle (degrees): torsional energy (kJ/mol)
- -150: 5.6
- -120: 5.0
- -90: 9.5
- -60: 13.5
- -30: 5.9
- 0: 0.0
- 30: 5.9
- 60: 13.5
- 90: 9.5
- 120: 5.0
- 150: 5.6
- 180: 8.4

COC(=O)/C=C/Cl:

C1-O2-C3-O4 angle (degrees): torsional energy (kJ/mol)
- -150: 39.8
- -120: 50.4
- -90: 55.1
- -60: 39.2
- -30: 12.7
- 0: 0.0
- 30: 12.7
- 60: 39.2
- 90: 55.1
- 120: 50.4
- 150: 39.8
- 180: 35.0

FC(F)(F)c1ccc([C@@H]2CO2)cc1:

C7-C8-C9-C10 angle (degrees): torsional energy (kJ/mol)
- -150: 1.9
- -120: 0.2
- -90: 4.6
- -60: 9.5
- -30: 10.7
- 0: 9.0
- 30: 2.0
- 60: 0.2
- 90: 4.6
- 120: 9.4
- 150: 10.7
- 180: 8.7

O=CC[C@@H]1CO1:

C2-C3-C4-C5 angle (degrees): torsional energy (kJ/mol)
- -150: 11.0
- -120: 5.6
- -90: 3.2
- -60: 8.0
- -30: 10.9
- 0: 8.3
- 30: 6.9
- 60: 9.7
- 90: 12.7
- 120: 2.7
- 150: 0.2
- 180: 7.1

O=c1cc([C@@H]2CO2)cc[nH]1:

C3-C4-C5-C6 angle (degrees): torsional energy (kJ/mol)
- -150: 1.4
- -120: 1.2
- -90: 7.6
- -60: 10.4
- -30: 11.3
- 0: 12.9
- 30: 7.5
- 60: 3.0
- 90: 6.4
- 120: 14.3
- 150: 16.5
- 180: 10.0

CC[C@@H]1COCO1:

C1-C2-C3-C4 angle (degrees): torsional energy (kJ/mol)
- -150: 7.7
- -120: 13.9
- -90: 7.1
- -60: 1.4
- -30: 13.0
- 0: 20.2
- 30: 11.5
- 60: 6.3
- 90: 10.8
- 120: 18.7
- 150: 7.9
- 180: 0.0